Computed geometry and vibrations (gas phase, Å, at the energy minimum):

**O=P(O)(O)CCCO, C3H9O4P**

Vibrational wavenumbers, cm⁻¹: 105, 125, 179, 196, 212, 257, 316, 344, 394, 441, 461, 515, 591, 688, 719, 822, 857, 901, 909, 961, 1030, 1038, 1044, 1101, 1128, 1167, 1229, 1271, 1300, 1344, 1390, 1416, 1442, 1457, 1489, 1511, 3040, 3044, 3055, 3090, 3104, 3112, 3664, 3689, 3844
Zero-point energy: 359 kJ/mol
Entropy at 298.15 K (vibrations below 60 cm^-1 counted as 60): 385.2 J/(mol K)
Rotational constants (GHz): 2.920, 1.362, 1.208

17
O=P(O)(O)CCCO
H -0.2230 -1.7482 -1.7050
H -1.1884 1.5842 0.1728
O 0.3500 1.5254 -1.2146
P -0.0812 0.3035 1.4107
H 1.6419 -0.0539 -1.5702
H 0.9516 1.6601 -0.4679
H -0.8571 -1.8162 0.7141
H -0.0519 0.2080 3.5338
C -0.3306 -0.8240 -1.1345
O -1.3678 1.1372 1.0163
C 0.5979 0.2208 -1.7354
C -0.0859 -1.1389 0.3460
H 0.8789 -1.6293 0.4854
H 0.4299 0.2740 -2.8097
H -1.3600 -0.4875 -1.2693
O -0.4793 -0.2819 2.8253
O 1.1750 1.0670 1.4020

**O=P(O)(O)CO, CH5O4P**

Vibrational wavenumbers, cm⁻¹: 71, 139, 162, 241, 281, 351, 420, 428, 434, 505, 753, 864, 900, 952, 1024, 1045, 1079, 1183, 1304, 1336, 1420, 1482, 3040, 3130, 3797, 3845, 3848
Zero-point energy: 204 kJ/mol
Entropy at 298.15 K (vibrations below 60 cm^-1 counted as 60): 356.9 J/(mol K)
Rotational constants (GHz): 4.298, 2.389, 2.315

11
O=P(O)(O)CO
O -0.7630 -0.3068 1.7334
H -1.4998 -0.2523 -1.0757
H 0.7756 1.3349 -1.5688
P 0.2759 -0.1626 0.5518
H -0.3516 -0.4692 2.5869
H -1.2946 1.3673 -0.3910
O 0.0534 0.7808 -1.8813
O 1.4688 0.6508 0.7839
O 0.6030 -1.6738 0.1834
H 1.4978 -1.7560 -0.1583
C -0.7657 0.4868 -0.7642

**O=P(O)(O)COC(F)(F)F, C2H4F3O4P**

Vibrational wavenumbers, cm⁻¹: 21, 52, 100, 133, 182, 193, 207, 290, 308, 400, 418, 440, 463, 484, 617, 624, 679, 799, 875, 894, 914, 951, 1028, 1044, 1110, 1201, 1252, 1273, 1312, 1344, 1383, 1487, 3065, 3131, 3844, 3845
Zero-point energy: 217 kJ/mol
Entropy at 298.15 K (vibrations below 60 cm^-1 counted as 60): 431.2 J/(mol K)
Rotational constants (GHz): 2.456, 0.571, 0.567

14
O=P(O)(O)COC(F)(F)F
F 0.4342 0.9185 2.6638
H -0.7586 1.3259 -0.2948
O -0.5105 -0.2607 1.0312
O -0.9829 -1.1377 -2.0242
F -1.5708 1.3937 2.0737
H 0.9194 1.0242 0.2314
C -0.0291 0.5591 -0.0367
C -0.6986 0.3897 2.1910
O 1.0192 0.4639 -2.3799
O 1.3202 -1.5543 -0.9735
H 0.9415 -2.4182 -0.7860
F -1.1606 -0.4706 3.0743
P 0.2121 -0.5313 -1.4559
H 0.8646 0.2978 -3.3144

**O=P(O)(O)C[SiH3], CH7O3PSi**

Vibrational wavenumbers, cm⁻¹: 63, 112, 134, 146, 240, 307, 317, 401, 434, 460, 527, 596, 749, 800, 806, 881, 929, 953, 964, 971, 1030, 1048, 1072, 1144, 1313, 1416, 2260, 2263, 2289, 3063, 3124, 3835, 3848
Zero-point energy: 230 kJ/mol
Entropy at 298.15 K (vibrations below 60 cm^-1 counted as 60): 382.1 J/(mol K)
Rotational constants (GHz): 4.131, 1.485, 1.458

13
O=P(O)(O)C[SiH3]
H 0.9678 1.4121 -0.0070
O -1.0383 -1.4855 -0.8555
H -0.7195 1.5853 -0.4989
H -0.3260 1.8136 2.5555
Si -0.5843 0.6016 1.7562
O 1.4721 -1.2447 -0.5046
C -0.0065 0.9224 -0.0068
H -2.0228 0.2983 1.7682
H 0.2684 -0.6914 -3.0869
H 0.1731 -0.5250 2.3320
P 0.0980 -0.5711 -0.9570
H 1.2991 -2.0918 -0.0842
O 0.4190 -0.0237 -2.4109

**O=P(O)(O)Cc1ccccc1, C7H9O3P**

Vibrational wavenumbers, cm⁻¹: 28, 53, 78, 178, 193, 219, 262, 289, 351, 407, 410, 429, 450, 504, 593, 628, 709, 733, 791, 828, 844, 859, 896, 925, 942, 988, 1007, 1020, 1034, 1043, 1052, 1092, 1146, 1175, 1203, 1216, 1278, 1317, 1333, 1366, 1454, 1490, 1534, 1634, 1655, 3063, 3122, 3176, 3183, 3191, 3200, 3209, 3840, 3847
Zero-point energy: 404 kJ/mol
Entropy at 298.15 K (vibrations below 60 cm^-1 counted as 60): 431.5 J/(mol K)
Rotational constants (GHz): 2.306, 0.583, 0.539

20
O=P(O)(O)Cc1ccccc1
H 1.6176 -1.4676 2.8122
C 1.4603 -0.7502 2.0193
O -3.1595 -0.1068 -1.8842
H -0.6548 -1.1025 1.9224
H 3.1511 1.4383 0.0667
H 0.8774 1.7894 -0.8295
H 3.5300 -0.1961 1.8871
C 2.3200 0.8840 0.4790
H -2.1824 0.1588 0.6029
C 1.0398 1.0902 -0.0205
H -1.6510 1.6417 -0.1935
P -1.5918 -0.1894 -1.6655
H -0.4847 -2.0085 -1.7036
C -0.0431 0.3816 0.5010
C 0.1792 -0.5427 1.5199
O -0.7608 0.3569 -2.7354
C 2.5338 -0.0360 1.5002
O -1.3602 -1.7438 -1.4074
H -3.3947 -0.1807 -2.8137
C -1.4266 0.5835 -0.0571

**O=P(O)(O)Cc1ccncc1, C6H8NO3P**

Vibrational wavenumbers, cm⁻¹: 29, 53, 82, 172, 193, 219, 267, 291, 347, 384, 404, 428, 456, 511, 597, 677, 736, 765, 830, 841, 854, 885, 896, 939, 980, 1004, 1009, 1031, 1042, 1094, 1100, 1142, 1223, 1243, 1264, 1288, 1321, 1371, 1446, 1455, 1532, 1611, 1648, 3064, 3124, 3173, 3178, 3195, 3204, 3842, 3844
Zero-point energy: 373 kJ/mol
Entropy at 298.15 K (vibrations below 60 cm^-1 counted as 60): 430.1 J/(mol K)
Rotational constants (GHz): 2.371, 0.575, 0.535

19
O=P(O)(O)Cc1ccncc1
O 1.3695 -1.0222 2.1070
H 0.5993 2.0188 0.2670
O 1.6246 1.4839 2.6965
C -1.8878 -0.1208 -2.0453
H 1.9757 1.1763 3.5373
P 0.8645 0.3345 1.9158
C 0.9224 0.9788 0.2430
H -1.4498 1.6742 -0.9518
H -2.8145 0.2586 -2.4562
H -0.1548 -2.8532 -2.1892
H -1.0898 -0.3257 2.4492
C 0.0668 0.1672 -0.6878
O -0.6468 0.5248 2.3763
C 0.4209 -1.1311 -1.0463
N -1.5544 -1.3630 -2.4002
H 1.3202 -1.5853 -0.6549
C -0.4136 -1.8437 -1.8974
H 1.9692 0.9533 -0.0614
C -1.1216 0.6746 -1.2014